**Reaction enthalpies from bond strengths, calculated (gas phase, 298.15 K, bond dissociation enthalpies in kJ/mol, ±2 kJ/mol)**

COC(=O)N1CCN(C(C)=O)CC1 + C (methane) → COC(=O)N1CCN(C)CC1 + CC=O (acetaldehyde): ΔH 106.8 kJ/mol
  broken: N-C in COC(=O)N1CCN(C(C)=O)CC1 380.0, C-H in C (methane) 438.0
  formed: N-C in COC(=O)N1CCN(C)CC1 338.3, C-H in CC=O (acetaldehyde) 372.9